Enthalpies of homolysis, calculated (isolated molecules, 298.15 K, from a machine-learned potential, ±0.7 kcal/mol)

CC(=O)CC1NC(=O)C1c1ccc([N+](=O)[O-])cc1

{"bond": "C-N", "radicals_formed": "CC(=O)CC1NC(=O)C1c1cc[c]cc1 + O=[N+][O-]", "enthalpy_of_homolysis_kcal_per_mol": 73.5}
{"bond": "C-C", "radicals_formed": "acetyl radical (C[C]=O) + [CH2]C1NC(=O)C1c1ccc([N+](=O)[O-])cc1", "enthalpy_of_homolysis_kcal_per_mol": 84.7}
{"bond": "C-C", "radicals_formed": "[CH2]C(C)=O + O=C1N[CH]C1c1ccc([N+](=O)[O-])cc1", "enthalpy_of_homolysis_kcal_per_mol": 85.7}
{"bond": "C-C", "radicals_formed": "methyl radical ([CH3]) + O=[C]CC1NC(=O)C1c1ccc([N+](=O)[O-])cc1", "enthalpy_of_homolysis_kcal_per_mol": 86.5}
{"bond": "C-H", "radicals_formed": "CC(=O)CC1NC(=O)[C]1c1ccc([N+](=O)[O-])cc1 + hydrogen atom ([H])", "enthalpy_of_homolysis_kcal_per_mol": 86.7}
{"bond": "C-H", "radicals_formed": "CC(=O)[CH]C1NC(=O)C1c1ccc([N+](=O)[O-])cc1 + hydrogen atom ([H])", "enthalpy_of_homolysis_kcal_per_mol": 93.1}
{"bond": "C-H", "radicals_formed": "[CH2]C(=O)CC1NC(=O)C1c1ccc([N+](=O)[O-])cc1 + hydrogen atom ([H])", "enthalpy_of_homolysis_kcal_per_mol": 96.7}
{"bond": "C-H", "radicals_formed": "CC(=O)C[C]1NC(=O)C1c1ccc([N+](=O)[O-])cc1 + hydrogen atom ([H])", "enthalpy_of_homolysis_kcal_per_mol": 97.3}
{"bond": "C-C", "radicals_formed": "CC(=O)CC1[CH]C(=O)N1 + O=[N+]([O-])c1cc[c]cc1", "enthalpy_of_homolysis_kcal_per_mol": 104.8}
{"bond": "N-H", "radicals_formed": "CC(=O)CC1[N]C(=O)C1c1ccc([N+](=O)[O-])cc1 + hydrogen atom ([H])", "enthalpy_of_homolysis_kcal_per_mol": 108.8}
{"bond": "C-H", "radicals_formed": "CC(=O)CC1NC(=O)C1c1[c]cc([N+](=O)[O-])cc1 + hydrogen atom ([H])", "enthalpy_of_homolysis_kcal_per_mol": 113.1}
{"bond": "C-H", "radicals_formed": "CC(=O)CC1NC(=O)C1c1c[c]c([N+](=O)[O-])cc1 + hydrogen atom ([H])", "enthalpy_of_homolysis_kcal_per_mol": 115.6}

Cc1ocnc1S(=O)(=O)C1CCc2c1ncc1ccccc21

{"bond": "C-S", "radicals_formed": "Cc1ocnc1[S](=O)=O + [CH]1CCc2c1ncc1ccccc21", "enthalpy_of_homolysis_kcal_per_mol": 63.1}
{"bond": "C-H", "radicals_formed": "Cc1ocnc1S(=O)(=O)C1C[CH]c2c1ncc1ccccc21 + hydrogen atom ([H])", "enthalpy_of_homolysis_kcal_per_mol": 86.2}
{"bond": "C-S", "radicals_formed": "Cc1[c]nco1 + O=[S](=O)C1CCc2c1ncc1ccccc21", "enthalpy_of_homolysis_kcal_per_mol": 87.4}
{"bond": "C-H", "radicals_formed": "[CH2]c1ocnc1S(=O)(=O)C1CCc2c1ncc1ccccc21 + hydrogen atom ([H])", "enthalpy_of_homolysis_kcal_per_mol": 89.1}
{"bond": "C-H", "radicals_formed": "Cc1ocnc1S(=O)(=O)[C]1CCc2c1ncc1ccccc21 + hydrogen atom ([H])", "enthalpy_of_homolysis_kcal_per_mol": 89.7}
{"bond": "C-H", "radicals_formed": "Cc1ocnc1S(=O)(=O)C1[CH]Cc2c1ncc1ccccc21 + hydrogen atom ([H])", "enthalpy_of_homolysis_kcal_per_mol": 97.5}
{"bond": "C-H", "radicals_formed": "Cc1ocnc1S(=O)(=O)C1CCc2c1n[c]c1ccccc21 + hydrogen atom ([H])", "enthalpy_of_homolysis_kcal_per_mol": 106.8}
{"bond": "C-H", "radicals_formed": "Cc1ocnc1S(=O)(=O)C1CCc2c1ncc1cc[c]cc21 + hydrogen atom ([H])", "enthalpy_of_homolysis_kcal_per_mol": 112.7}
{"bond": "C-H", "radicals_formed": "Cc1ocnc1S(=O)(=O)C1CCc2c1ncc1c[c]ccc21 + hydrogen atom ([H])", "enthalpy_of_homolysis_kcal_per_mol": 113.0}
{"bond": "C-H", "radicals_formed": "Cc1ocnc1S(=O)(=O)C1CCc2c1ncc1[c]cccc21 + hydrogen atom ([H])", "enthalpy_of_homolysis_kcal_per_mol": 113.3}
{"bond": "C-H", "radicals_formed": "Cc1ocnc1S(=O)(=O)C1CCc2c1ncc1ccc[c]c21 + hydrogen atom ([H])", "enthalpy_of_homolysis_kcal_per_mol": 113.5}
{"bond": "C-C", "radicals_formed": "methyl radical ([CH3]) + O=S(=O)(c1[c]ocn1)C1CCc2c1ncc1ccccc21", "enthalpy_of_homolysis_kcal_per_mol": 119.1}
{"bond": "C-H", "radicals_formed": "Cc1o[c]nc1S(=O)(=O)C1CCc2c1ncc1ccccc21 + hydrogen atom ([H])", "enthalpy_of_homolysis_kcal_per_mol": 119.2}